Calculated tautomeric equilibria (isolated molecules, 298.15 K, ±0.4 kcal/mol)

tautomer A: tautomer B; ΔH (A to B) (kcal/mol); ΔG (A to B) (kcal/mol)
CC(CCCO)=[N+]([O-])O: CC(CCCO)[N+](=O)[O-]; -8.7; -8.2